**Conformers, computed (isolated molecules, atoms numbered as in the SMILES, hydrogens last, from a machine-learned potential, ±0.1 kcal/mol)**

**CC(C)[C@@H]1C[C@H](/N=N/c2ncns2)N1**

{"conformer": "1", "shape": "C1-C2-C4-C5 167°; C5-C6-N7-N8 119°; N7-N8-C9-N10 -179°", "delta_e_kcal_per_mol": 0.00}
{"conformer": "2", "shape": "C1-C2-C4-C5 167°; C5-C6-N7-N8 111°; N7-N8-C9-N10 177°", "delta_e_kcal_per_mol": 0.06}
{"conformer": "3", "shape": "C1-C2-C4-C5 -72°; C5-C6-N7-N8 127°; N7-N8-C9-N10 178°", "delta_e_kcal_per_mol": 0.63}
{"conformer": "4", "shape": "C1-C2-C4-C5 -73°; C5-C6-N7-N8 64°; N7-N8-C9-N10 -178°", "delta_e_kcal_per_mol": 1.96}
{"conformer": "5", "shape": "C1-C2-C4-C5 168°; C5-C6-N7-N8 113°; N7-N8-C9-N10 -25°", "delta_e_kcal_per_mol": 3.90}

**CCCC(=O)C(=O)CC(C)(C)C**

{"conformer": "1", "shape": "C1-C2-C3-C4 -71°; C2-C3-C4-O5 -14°; C3-C4-C6-O7 12°; C4-C6-C8-C9 93°; C6-C8-C9-C10 -174°", "delta_e_kcal_per_mol": 0.00}
{"conformer": "2", "shape": "C1-C2-C3-C4 72°; C2-C3-C4-O5 7°; C3-C4-C6-O7 10°; C4-C6-C8-C9 96°; C6-C8-C9-C10 68°", "delta_e_kcal_per_mol": 0.18}
{"conformer": "3", "shape": "C1-C2-C3-C4 -179°; C2-C3-C4-O5 -105°; C3-C4-C6-O7 13°; C4-C6-C8-C9 94°; C6-C8-C9-C10 -57°", "delta_e_kcal_per_mol": 0.29}
{"conformer": "4", "shape": "C1-C2-C3-C4 -180°; C2-C3-C4-O5 0°; C3-C4-C6-O7 0°; C4-C6-C8-C9 180°; C6-C8-C9-C10 -180°", "delta_e_kcal_per_mol": 0.56}
{"conformer": "5", "shape": "C1-C2-C3-C4 -72°; C2-C3-C4-O5 -8°; C3-C4-C6-O7 1°; C4-C6-C8-C9 180°; C6-C8-C9-C10 -61°", "delta_e_kcal_per_mol": 0.66}

**N=C(CCN)OCF**

{"conformer": "1", "shape": "N1-C2-C3-C4 -100°; C2-C3-C4-N5 63°; C3-C4-N5-H14 173°; N1-C2-O6-C7 7°; C2-O6-C7-F8 81°", "delta_e_kcal_per_mol": 0.00}
{"conformer": "2", "shape": "N1-C2-C3-C4 -22°; C2-C3-C4-N5 65°; C3-C4-N5-H14 64°; N1-C2-O6-C7 2°; C2-O6-C7-F8 84°; hydrogen bond N1-H···N5 2.19 Å", "delta_e_kcal_per_mol": 0.21}
{"conformer": "3", "shape": "N1-C2-C3-C4 -112°; C2-C3-C4-N5 61°; C3-C4-N5-H14 -60°; N1-C2-O6-C7 -1°; C2-O6-C7-F8 180°", "delta_e_kcal_per_mol": 1.78}
{"conformer": "4", "shape": "N1-C2-C3-C4 -130°; C2-C3-C4-N5 -81°; C3-C4-N5-H14 66°; N1-C2-O6-C7 0°; C2-O6-C7-F8 178°", "delta_e_kcal_per_mol": 2.20}
{"conformer": "5", "shape": "N1-C2-C3-C4 -104°; C2-C3-C4-N5 -180°; C3-C4-N5-H14 71°; N1-C2-O6-C7 1°; C2-O6-C7-F8 -178°", "delta_e_kcal_per_mol": 2.33}

**COc1ccc(-c2ccc(F)cc2)s1**

{"conformer": "1", "shape": "C1-O2-C3-C4 1°; C5-C6-C7-C8 -152°", "delta_e_kcal_per_mol": 0.00}
{"conformer": "2", "shape": "C1-O2-C3-C4 -172°; C5-C6-C7-C8 29°", "delta_e_kcal_per_mol": 0.83}

**NCc1ncccc1Br**

{"conformer": "1", "shape": "H10-N1-C2-C3 -58°; N1-C2-C3-N4 -1°", "delta_e_kcal_per_mol": 0.00}
{"conformer": "2", "shape": "H10-N1-C2-C3 177°; N1-C2-C3-N4 92°", "delta_e_kcal_per_mol": 1.50}

**C[C@@H]1CS[C@H](N(C)c2nc[nH]n2)C1**

{"conformer": "1", "shape": "S4-C5-N6-C7 -67°; C5-N6-C8-N9 -172°", "delta_e_kcal_per_mol": 0.00}
{"conformer": "2", "shape": "S4-C5-N6-C7 -64°; C5-N6-C8-N9 -21°", "delta_e_kcal_per_mol": 0.50}
{"conformer": "3", "shape": "S4-C5-N6-C7 -64°; C5-N6-C8-N9 -7°", "delta_e_kcal_per_mol": 0.57}
{"conformer": "4", "shape": "S4-C5-N6-C7 83°; C5-N6-C8-N9 162°", "delta_e_kcal_per_mol": 1.03}